Geometry and vibrations (calculated, gas phase, Å, at the energy minimum):

**C[Si](C)(C)[C@@H]1CN1c1ccc(C#N)cc1, C12H16N2Si**

31
C12H16N2Si
C 0.75 3.05 -2.38
Si 0.91 2.14 -0.76
C 2.57 1.28 -0.65
C 0.68 3.29 0.68
C -0.41 0.81 -0.67
C -1.68 0.97 0.11
N -0.58 0.19 0.66
C -0.72 -1.20 0.74
C -1.79 -1.77 1.43
C -1.87 -3.14 1.57
C -0.89 -3.97 1.02
C -0.98 -5.39 1.16
N -1.06 -6.54 1.27
C 0.18 -3.40 0.33
C 0.27 -2.03 0.19
H -0.24 3.51 -2.48
H 0.88 2.37 -3.23
H 1.50 3.83 -2.47
H 3.39 2.00 -0.69
H 2.70 0.58 -1.48
H 2.65 0.73 0.28
H 0.62 2.73 1.61
H -0.23 3.88 0.58
H 1.51 3.99 0.75
H -0.50 0.11 -1.50
H -1.89 1.90 0.62
H -2.54 0.42 -0.24
H -2.54 -1.13 1.86
H -2.70 -3.59 2.11
H 0.94 -4.04 -0.09
H 1.10 -1.58 -0.34

Vibrational wavenumbers, cm⁻¹: 31, 40, 47, 82, 96, 139, 152, 156, 163, 174, 182, 186, 213, 216, 268, 309, 347, 411, 415, 465, 504, 551, 563, 608, 640, 653, 678, 684, 706, 710, 739, 765, 772, 798, 840, 857, 864, 866, 873, 898, 958, 969, 975, 983, 1033, 1087, 1127, 1137, 1160, 1184, 1204, 1222, 1286, 1288, 1295, 1298, 1318, 1333, 1392, 1445, 1458, 1461, 1462, 1470, 1471, 1479, 1512, 1546, 1609, 1655, 2277, 3025, 3028, 3029, 3085, 3107, 3111, 3111, 3112, 3113, 3114, 3118, 3190, 3193, 3208, 3209, 3210
Zero-point energy: 656 kJ/mol
Entropy at 298.15 K (vibrations below 60 cm^-1 counted as 60): 548.4 J/(mol K)
Rotational constants (GHz): 1.489, 0.225, 0.210

**C[Si](C)(C)[C@@H]1CN1c1ccc(C(F)(F)F)cc1, C12H16F3NSi**

33
C12H16F3NSi
C -3.68 -0.81 -1.98
Si -2.27 0.35 -1.58
C -2.89 2.07 -1.25
C -1.02 0.35 -2.97
C -1.40 -0.26 -0.05
C -1.59 0.35 1.31
N -0.42 0.68 0.53
C 0.83 0.19 0.94
C 1.64 -0.50 0.04
C 2.91 -0.92 0.41
C 3.37 -0.66 1.70
C 4.73 -1.15 2.08
F 5.12 -0.69 3.28
F 4.78 -2.49 2.15
F 5.67 -0.79 1.19
C 2.57 0.02 2.61
C 1.30 0.44 2.23
H -4.23 -0.48 -2.86
H -4.39 -0.87 -1.15
H -3.32 -1.82 -2.18
H -3.26 2.53 -2.17
H -3.71 2.07 -0.53
H -2.09 2.70 -0.86
H -0.17 0.98 -2.71
H -1.45 0.73 -3.90
H -0.65 -0.66 -3.17
H -1.08 -1.30 -0.00
H -2.31 1.15 1.45
H -1.45 -0.30 2.16
H 1.27 -0.69 -0.96
H 3.53 -1.44 -0.29
H 2.93 0.22 3.60
H 0.68 0.98 2.93

Vibrational wavenumbers, cm⁻¹: 4, 31, 37, 45, 76, 95, 141, 153, 158, 165, 174, 182, 191, 212, 219, 248, 287, 343, 350, 400, 412, 434, 480, 524, 578, 584, 604, 612, 642, 678, 684, 703, 710, 726, 754, 767, 772, 797, 840, 860, 864, 866, 874, 897, 959, 969, 976, 984, 1031, 1087, 1090, 1127, 1137, 1160, 1169, 1187, 1202, 1205, 1285, 1288, 1294, 1298, 1334, 1338, 1360, 1390, 1447, 1458, 1461, 1463, 1470, 1471, 1479, 1512, 1559, 1627, 1663, 3024, 3028, 3028, 3084, 3106, 3110, 3110, 3111, 3113, 3113, 3116, 3186, 3192, 3203, 3207, 3216
Zero-point energy: 673 kJ/mol
Entropy at 298.15 K (vibrations below 60 cm^-1 counted as 60): 584.5 J/(mol K)
Rotational constants (GHz): 1.159, 0.155, 0.148

**C[Si](C)(C)[N@@]1C[C@@H]1C=O, C6H13NOSi**

22
C6H13NOSi
C 1.05 1.51 1.03
Si 0.05 -0.07 0.89
C 1.15 -1.54 1.17
C -1.38 -0.02 2.07
N -0.63 -0.27 -0.70
C -1.13 0.82 -1.52
C 0.11 0.08 -1.92
C -0.00 -0.92 -3.00
O 0.85 -1.10 -3.84
H 1.91 1.51 0.37
H 0.45 2.39 0.81
H 1.42 1.62 2.05
H 1.63 -1.49 2.15
H 0.57 -2.47 1.13
H 1.93 -1.60 0.42
H -2.04 0.82 1.85
H -1.04 0.07 3.10
H -1.98 -0.93 1.99
H -2.05 0.63 -2.05
H -0.99 1.84 -1.18
H 1.06 0.60 -1.84
H -0.94 -1.49 -2.99

Vibrational wavenumbers, cm⁻¹: 31, 65, 116, 132, 138, 153, 157, 188, 198, 212, 272, 285, 330, 376, 494, 597, 669, 675, 695, 707, 762, 776, 864, 868, 869, 879, 900, 976, 1029, 1079, 1125, 1154, 1188, 1250, 1291, 1292, 1298, 1359, 1430, 1456, 1459, 1460, 1468, 1470, 1477, 1518, 1779, 2937, 3027, 3032, 3032, 3098, 3106, 3111, 3113, 3114, 3121, 3123, 3146, 3187
Zero-point energy: 473 kJ/mol
Entropy at 298.15 K (vibrations below 60 cm^-1 counted as 60): 459.1 J/(mol K)
Rotational constants (GHz): 2.287, 0.787, 0.736

**C[Si](C)(C)[N@@]1C[C@@H]1CC#N, C7H14N2Si**

24
C7H14N2Si
C 2.29 -0.78 1.28
Si 0.54 -0.76 0.65
C 0.26 -2.21 -0.49
C -0.71 -0.76 2.02
N 0.34 0.76 -0.20
C 0.85 1.02 -1.54
C -0.61 0.96 -1.27
C -1.43 2.23 -1.19
C -2.55 2.06 -0.26
N -3.43 1.88 0.47
H 3.00 -0.74 0.46
H 2.48 0.07 1.93
H 2.48 -1.69 1.85
H 0.93 -2.20 -1.35
H -0.77 -2.24 -0.86
H 0.43 -3.15 0.04
H -0.53 0.07 2.71
H -1.72 -0.64 1.63
H -0.68 -1.69 2.58
H 1.28 0.20 -2.11
H 1.32 1.98 -1.69
H -1.15 0.10 -1.64
H -0.80 3.04 -0.84
H -1.83 2.49 -2.17

Vibrational wavenumbers, cm⁻¹: 26, 54, 82, 117, 139, 154, 158, 162, 190, 199, 215, 278, 303, 359, 373, 386, 526, 603, 672, 674, 695, 706, 761, 775, 822, 864, 868, 872, 891, 946, 962, 1036, 1085, 1123, 1132, 1174, 1255, 1288, 1291, 1292, 1300, 1322, 1446, 1456, 1458, 1460, 1464, 1467, 1471, 1477, 1524, 2297, 3025, 3030, 3031, 3063, 3096, 3105, 3107, 3110, 3111, 3113, 3120, 3122, 3124, 3184
Zero-point energy: 520 kJ/mol
Entropy at 298.15 K (vibrations below 60 cm^-1 counted as 60): 480.4 J/(mol K)
Rotational constants (GHz): 1.676, 0.747, 0.629

**C[Si](C)(C)[N@@]1C[C@H]1CCl, C6H14ClNSi**

23
C6H14ClNSi
C -0.10 2.03 1.23
Si -0.37 0.25 0.81
C -1.88 0.08 -0.29
C -0.63 -0.78 2.34
N 1.09 -0.37 0.11
C 1.30 -1.66 -0.52
C 1.64 -0.39 -1.22
C 0.82 -0.00 -2.41
Cl 0.67 1.78 -2.54
H 0.76 2.15 1.89
H -0.98 2.45 1.73
H 0.08 2.62 0.33
H -2.01 -0.95 -0.65
H -2.78 0.33 0.28
H -1.84 0.74 -1.15
H -0.75 -1.84 2.09
H 0.21 -0.68 3.02
H -1.53 -0.46 2.87
H 0.43 -2.20 -0.87
H 2.10 -2.27 -0.11
H 2.69 -0.10 -1.28
H -0.19 -0.40 -2.34
H 1.28 -0.34 -3.33

Vibrational wavenumbers, cm⁻¹: 56, 76, 114, 135, 149, 156, 175, 201, 207, 216, 236, 280, 318, 377, 486, 540, 657, 678, 690, 704, 747, 765, 777, 826, 863, 870, 870, 907, 969, 1012, 1086, 1119, 1131, 1152, 1234, 1284, 1288, 1292, 1294, 1334, 1430, 1456, 1462, 1462, 1468, 1474, 1479, 1488, 1524, 3020, 3029, 3032, 3084, 3092, 3097, 3109, 3112, 3114, 3119, 3127, 3130, 3160, 3181
Zero-point energy: 502 kJ/mol
Entropy at 298.15 K (vibrations below 60 cm^-1 counted as 60): 461.7 J/(mol K)
Rotational constants (GHz): 1.614, 0.834, 0.688